Geometry and vibrations of ON[C@H]1CC[C@@]2(CC3Cc4ccccc4C3)CSCC[C@@H]12, C18H25NOS (computed, gas phase, Å, at the energy minimum):

Harmonic vibrations (cm^-1): 30, 38, 50, 80, 83, 127, 137, 163, 168, 182, 188, 245, 252, 289, 298, 311, 332, 347, 353, 397, 410, 419, 439, 445, 486, 509, 556, 580, 596, 645, 653, 695, 716, 721, 746, 756, 771, 794, 817, 844, 851, 861, 872, 877, 896, 905, 914, 923, 950, 951, 987, 989, 996, 1000, 1023, 1027, 1042, 1048, 1069, 1084, 1110, 1115, 1125, 1131, 1135, 1157, 1170, 1171, 1174, 1195, 1216, 1226, 1236, 1237, 1242, 1255, 1275, 1279, 1285, 1304, 1311, 1325, 1331, 1334, 1339, 1345, 1352, 1358, 1367, 1375, 1387, 1399, 1401, 1416, 1467, 1474, 1479, 1480, 1482, 1490, 1492, 1495, 1496, 1507, 1518, 1632, 1657, 3000, 3004, 3006, 3008, 3015, 3018, 3027, 3046, 3048, 3052, 3056, 3059, 3068, 3081, 3090, 3092, 3109, 3116, 3118, 3172, 3176, 3189, 3202, 3479, 3839
Zero-point energy: 1057.2 kJ/mol
Entropy at 298.15 K (vibrations below 60 cm^-1 counted as 60): 582.2 J/(mol K)
Rotational constants (GHz): 0.674, 0.138, 0.125

46
ON[C@H]1CC[C@@]2(CC3Cc4ccccc4C3)CSCC[C@@H]12
C 1.9925 1.9975 0.3979
H -0.7461 2.0874 1.3593
H -3.1315 -2.7724 0.6012
H 2.5062 6.6907 -0.1199
H -0.9648 -2.0552 2.6282
H -3.3284 -2.2126 2.2581
S -2.6694 -0.4501 0.8350
H 1.4722 -1.0028 -1.6301
H -1.3800 -4.9010 -2.6397
C 0.9808 -3.1061 -1.2934
C 0.2437 3.5852 0.1785
C -0.4196 2.2409 0.3261
C -0.1559 -1.2105 -0.1611
H 0.1993 -0.0341 1.6195
C 1.6308 3.4457 0.2158
H 0.7620 -2.5370 1.2269
H 1.6365 -0.5261 0.7428
O -1.1076 -5.1581 -1.7568
C 2.4560 4.5567 0.1127
H 0.7406 1.1481 -1.1136
H 2.2094 1.7947 1.4525
C 0.7118 1.2478 -0.0231
H -1.9723 -4.2399 -0.2926
H -1.4984 0.1875 -1.1225
H 1.9723 -3.1969 -0.8468
H -1.4107 4.9509 0.0035
C -1.2761 -2.6393 1.7602
H -1.3203 -3.6827 2.0908
C 0.6202 -0.1376 0.6149
H -2.0226 -1.4911 -1.1993
H -0.0580 -1.5053 -2.3221
C -2.6769 -2.1676 1.3866
C -1.5588 -0.7417 -0.5574
N -1.3038 -3.9476 -0.9980
H 3.5327 4.4512 0.1382
C -0.3350 4.8389 0.0376
C -0.1889 -2.5160 0.6838
H 0.0559 6.9384 -0.1851
H 0.9941 -3.6547 -2.2327
C 1.8768 5.8161 -0.0314
C 0.5960 -1.6284 -1.4580
C 0.4917 5.9560 -0.0684
H -1.3032 2.1399 -0.3033
H 0.3227 -4.5769 0.1787
C -0.0402 -3.6688 -0.3150
H 2.8644 1.6870 -0.1786